**Reaction enthalpies from bond strengths, computed (gas phase, 298.15 K, bond dissociation enthalpies in kJ/mol, ±2 kJ/mol)**

O=Cc1cscc1[N+](=O)[O-] + ammonia, N -> formamide, NC=O + O=[N+]([O-])c1ccsc1: ΔH -43.0 kJ/mol
  broken: C-C in O=Cc1cscc1[N+](=O)[O-] 418.9, N-H in ammonia, N 448.6
  formed: C-N in formamide, NC=O 416.0, C-H in O=[N+]([O-])c1ccsc1 494.5

O=[N+]([O-])c1cscc1C1CC1 + hydrogen chloride, Cl -> O=[N+]([O-])c1cscc1Cl + cyclopropane, C1CC1: ΔH 67.6 kJ/mol
  broken: C-C in O=[N+]([O-])c1cscc1C1CC1 488.9, Cl-H in hydrogen chloride, Cl 431.1
  formed: C-Cl in O=[N+]([O-])c1cscc1Cl 397.7, C-H in cyclopropane, C1CC1 454.7

O=[N+]([O-])c1cscc1CO + hydrogen, [H][H] -> water, O + Cc1cscc1[N+](=O)[O-]: ΔH -91.8 kJ/mol
  broken: O-C in O=[N+]([O-])c1cscc1CO 352.4, H-H in hydrogen, [H][H] 435.4
  formed: O-H in water, O 496.4, C-H in Cc1cscc1[N+](=O)[O-] 383.2